Tautomeric equilibria (calculated, gas phase, 298.15 K, from a machine-learned potential, ±0.4 kcal/mol):

{"tautomer_a": "Cc1cc(S)no1", "tautomer_b": "Cc1cc(=S)[nH]o1", "delta_h_a_to_b_kcal_per_mol": 8.9, "delta_g_a_to_b_kcal_per_mol": 9.3}
{"tautomer_a": "NC(=O)c1cccc(N)c1", "tautomer_b": "N=C(O)c1cccc(N)c1", "delta_h_a_to_b_kcal_per_mol": 11.6, "delta_g_a_to_b_kcal_per_mol": 11.8}
{"tautomer_a": "CC#CCCC(=O)O", "tautomer_b": "CC#CCC=C(O)O", "delta_h_a_to_b_kcal_per_mol": 24.2, "delta_g_a_to_b_kcal_per_mol": 24.6}
{"tautomer_a": "C#CC1CC(c2ccccc2)CCC1=O", "tautomer_b": "C#CC1=C(O)CCC(c2ccccc2)C1", "delta_h_a_to_b_kcal_per_mol": 1.2, "delta_g_a_to_b_kcal_per_mol": 1.2}
{"tautomer_a": "C#CC1CC(c2ccccc2)CCC1=O", "tautomer_b": "C#CC1CC(c2ccccc2)CC=C1O", "delta_h_a_to_b_kcal_per_mol": 9.4, "delta_g_a_to_b_kcal_per_mol": 9.3}
{"tautomer_a": "CC(=O)c1c[nH]cn1", "tautomer_b": "C=C(O)C1C=NC=N1", "delta_h_a_to_b_kcal_per_mol": 33.3, "delta_g_a_to_b_kcal_per_mol": 33.9}
{"tautomer_a": "CC(=O)c1c[nH]cn1", "tautomer_b": "C=C(O)c1cnc[nH]1", "delta_h_a_to_b_kcal_per_mol": 13.3, "delta_g_a_to_b_kcal_per_mol": 13.7}
{"tautomer_a": "CC(=O)c1c[nH]cn1", "tautomer_b": "C=C(O)c1c[nH]cn1", "delta_h_a_to_b_kcal_per_mol": 11.1, "delta_g_a_to_b_kcal_per_mol": 11.8}
{"tautomer_a": "CC(=O)c1c[nH]cn1", "tautomer_b": "CC(=O)c1cnc[nH]1", "delta_h_a_to_b_kcal_per_mol": -1.6, "delta_g_a_to_b_kcal_per_mol": -1.8}
{"tautomer_a": "C#CCC1NC(=O)C1CCl", "tautomer_b": "C#CCC1N=C(O)C1CCl", "delta_h_a_to_b_kcal_per_mol": 16.1, "delta_g_a_to_b_kcal_per_mol": 16.5}
{"tautomer_a": "C#CCC1NC(=O)C1CCl", "tautomer_b": "C#CCC1NC(O)=C1CCl", "delta_h_a_to_b_kcal_per_mol": 29.3, "delta_g_a_to_b_kcal_per_mol": 29.5}